## Calculated reaction energies (isolated molecules, 298.15 K, from a machine-learned potential, ±4 kJ/mol)

reaction,type,ΔH (kJ/mol),Gibbs energy of reaction (kJ/mol),log10 K
CC(C)C12CCOCC1CCCC(Cc1nn[nH]c1[Si](C)(C)C)C2 + ClCl -> CC(C)C12CCOCC1(Cl)CCCC(Cc1nn[nH]c1[Si](C)(C)C)C2 + Cl,chlorination of a saturated carbon,-104.0,-98.7,17.3
CC(C)C1C(C(=O)OC2NCCN2)CN1C#N + O -> CC(C)C1C(C(=O)OC2NCCN2)CN1C(N)=O,addition of water to the C≡N bond,-120.0,-70.5,12.3
CC(C)C1C(C)C1S(=O)(=O)NP(C)C + C -> CC + CCC1C(C)C1S(=O)(=O)NP(C)C,exchange of groups with methane,21.4,17.2,-3.0